**Bond dissociation enthalpies, calculated (gas phase, 298.15 K, some bonds left out, from a machine-learned potential, ±0.5 kcal/mol)**

CS(=O)(=O)c1cnns1

bond: radicals formed | bond dissociation enthalpy (kcal/mol)
C-S: methyl radical, [CH3] + O=[S](=O)c1cnns1 | 73.9
C-S: C[S](=O)=O + [c]1cnns1 | 82.7
C-H: [CH2]S(=O)(=O)c1cnns1 + hydrogen atom, [H] | 104.4
C-H: CS(=O)(=O)c1[c]nns1 + hydrogen atom, [H] | 118.1

CS(=O)(=O)c1cnoc1

C-S: methyl radical, [CH3] + O=[S](=O)c1cnoc1 | 73.5
C-S: C[S](=O)=O + [c]1cnoc1 | 87.9
C-H: [CH2]S(=O)(=O)c1cnoc1 + hydrogen atom, [H] | 104.4
C-H: CS(=O)(=O)c1[c]noc1 + hydrogen atom, [H] | 118.7
C-H: CS(=O)(=O)c1[c]onc1 + hydrogen atom, [H] | 120.5

CS(=O)(=O)c1cnsc1

C-S: methyl radical, [CH3] + O=[S](=O)c1cnsc1 | 72.8
C-S: C[S](=O)=O + [c]1cnsc1 | 84.4
C-H: [CH2]S(=O)(=O)c1cnsc1 + hydrogen atom, [H] | 104.3
C-H: CS(=O)(=O)c1[c]nsc1 + hydrogen atom, [H] | 112.5
C-H: CS(=O)(=O)c1[c]snc1 + hydrogen atom, [H] | 119.0

CS(=O)(=O)c1cnsn1

C-S: methyl radical, [CH3] + O=[S](=O)c1cnsn1 | 73.6
C-S: C[S](=O)=O + [c]1cnsn1 | 78.1
C-H: [CH2]S(=O)(=O)c1cnsn1 + hydrogen atom, [H] | 105.3
C-H: CS(=O)(=O)c1[c]nsn1 + hydrogen atom, [H] | 115.4

CS(=O)(=O)c1csnn1

C-S: methyl radical, [CH3] + O=[S](=O)c1csnn1 | 73.3
C-S: C[S](=O)=O + [c]1csnn1 | 81.2
C-H: [CH2]S(=O)(=O)c1csnn1 + hydrogen atom, [H] | 105.3
C-H: CS(=O)(=O)c1[c]snn1 + hydrogen atom, [H] | 120.9

CS(=O)(=O)c1ncon1

C-S: methyl radical, [CH3] + O=[S](=O)c1ncon1 | 75.2
C-S: C[S](=O)=O + [c]1ncon1 | 79.8
C-H: [CH2]S(=O)(=O)c1ncon1 + hydrogen atom, [H] | 105.3
C-H: CS(=O)(=O)c1n[c]on1 + hydrogen atom, [H] | 120.3

CS(=O)(=O)c1nnco1

C-S: methyl radical, [CH3] + O=[S](=O)c1nnco1 | 76.4
C-S: C[S](=O)=O + [c]1nnco1 | 81.6
C-H: [CH2]S(=O)(=O)c1nnco1 + hydrogen atom, [H] | 105.4
C-H: CS(=O)(=O)c1nn[c]o1 + hydrogen atom, [H] | 122.2

CS(=O)(=O)c1nnno1

C-S: methyl radical, [CH3] + O=[S](=O)c1nnno1 | 77.6
C-H: [CH2]S(=O)(=O)c1nnno1 + hydrogen atom, [H] | 105.6